Distorted molecules: calculated positions (Å), relaxed positions (Å), forces (eV/Å, ±0.009) and work on the way back, half of force times distance (eV); atoms in the order of the SMILES, hydrogens last

**CC(=O)O/C=C/[C@@H](C=O)CCO**

atom  x (Å)   y (Å)   z (Å)   x0 (Å)  y0 (Å)  z0 (Å)  Fx (eV/Å)  Fy (eV/Å)  Fz (eV/Å)  work (eV)
C1    1.251   3.832   -1.912  1.218   3.834   -1.897  -1.650     0.343      0.877      0.034
C2    0.186   2.903   -1.337  0.178   2.899   -1.366  1.555      0.190      -0.791     0.005
O3    -0.950  3.153   -1.103  -0.965  3.172   -1.126  -0.938     0.433      0.223      0.009
O4    0.753   1.693   -1.176  0.711   1.656   -1.191  -0.772     -1.982     0.585      0.048
C5    -0.132  0.650   -0.740  -0.138  0.670   -0.732  -0.310     2.203      -0.173     0.022
C6    0.327   -0.551  -0.489  0.343   -0.544  -0.486  1.355      -0.664     0.021      0.009
C7    -0.525  -1.690  0.011   -0.521  -1.670  0.005   -0.253     1.057      0.170      0.010
C8    -0.552  -2.714  -1.068  -0.558  -2.735  -1.070  -0.532     -0.128     -0.542     0.003
O9    -0.184  -3.851  -0.967  -0.156  -3.864  -0.932  0.340      -0.584     0.226      0.013
C10   -0.040  -2.222  1.339   -0.049  -2.234  1.341   0.402      -1.084     0.495      0.005
C11   -0.159  -1.203  2.461   -0.142  -1.214  2.453   1.106      -0.501     -0.589     0.015
O12   -1.500  -0.831  2.549   -1.505  -0.816  2.557   -0.675     0.535      0.338      0.007
H13   0.783   4.823   -1.904  0.816   4.841   -1.922  0.495      -0.140     -0.227     0.009
H14   1.498   3.501   -2.900  1.500   3.522   -2.901  0.136      -0.059     -0.504     0.000
H15   2.121   3.791   -1.283  2.109   3.792   -1.275  0.368      0.076      0.153      -0.002
H16   -1.156  1.014   -0.585  -1.165  0.972   -0.593  0.523      -0.361     -0.156     0.006
H17   1.416   -0.715  -0.640  1.398   -0.740  -0.641  -0.817     -0.082     0.129      0.008
H18   -1.558  -1.294  0.127   -1.544  -1.297  0.107   0.479      -0.295     -0.114     0.005
H19   -0.967  -2.364  -2.027  -0.975  -2.399  -2.037  -0.010     0.179      -0.109     -0.003
H20   -0.647  -3.117  1.619   -0.655  -3.104  1.595   0.459      0.580      -0.272     0.005
H21   1.027   -2.569  1.261   0.982   -2.581  1.251   -0.939     0.314      0.044      0.019
H22   0.185   -1.702  3.373   0.203   -1.658  3.389   0.034      0.297      0.065      0.007
H23   0.498   -0.347  2.215   0.490   -0.351  2.227   -0.268     -0.182     0.322      0.003
H24   -1.582  -0.164  3.238   -1.576  -0.153  3.246   -0.087     -0.145     -0.172     -0.002

Sum of the work: 0.236 eV. Energy above the relaxed shape: 0.238 eV

**C#C[C@@H]1C[C@@H]1/C=C/c1cccs1**

atom  x (Å)   y (Å)   z (Å)   x0 (Å)  y0 (Å)  z0 (Å)  Fx (eV/Å)  Fy (eV/Å)  Fz (eV/Å)  work (eV)
C1    0.917   0.680   -3.784  0.871   0.439   -3.563  -1.146     -1.233     1.432      0.333
C2    0.980   1.345   -2.701  1.072   1.249   -2.692  0.255      0.127      -2.154     -0.004
C3    1.324   2.432   -1.608  1.312   2.210   -1.649  0.704      -12.720    1.639      1.374
C4    2.385   1.745   -0.633  2.391   1.948   -0.632  0.430      7.377      1.764      0.751
C5    0.948   1.841   -0.056  0.951   1.872   -0.206  3.285      -0.628     -4.841     0.358
C6    0.282   0.625   0.142   0.349   0.572   0.116   4.880      -3.828     -7.828     0.367
C7    -0.686  0.356   0.856   -0.575  0.407   1.072   -4.986     -0.749     8.176      0.587
C8    -1.165  -0.913  1.489   -1.196  -0.863  1.417   -0.289     1.474      -2.990     0.149
C9    -1.173  -2.057  0.746   -1.120  -2.085  0.791   0.194      -4.536     1.915      0.112
C10   -1.871  -3.217  1.445   -1.864  -3.093  1.453   -1.373     16.490     6.436      1.043
C11   -2.607  -2.485  2.728   -2.502  -2.629  2.571   2.186      -5.437     -5.167     0.912
S12   -2.225  -0.903  2.832   -2.194  -0.967  2.817   0.429      1.095      -0.168     -0.027
H13   0.581   -0.257  -4.539  0.696   -0.267  -4.336  1.233      3.370      2.515      0.309
H14   1.162   3.302   -1.966  1.155   3.240   -1.937  -0.424     6.244      -1.423     -0.213
H15   3.029   2.766   -0.205  2.980   2.788   -0.298  -1.534     -3.070     -0.884     0.045
H16   3.118   0.946   -0.725  2.922   1.013   -0.726  -1.036     -0.314     -0.526     0.091
H17   0.630   2.655   0.432   0.577   2.708   0.369   -0.499     2.702      2.420      0.009
H18   0.603   -0.294  -0.592  0.687   -0.279  -0.465  -0.148     2.250      1.662      0.116
H19   -0.866  1.169   1.543   -0.893  1.271   1.646   -0.848     0.640      0.225      0.056
H20   -0.423  -2.313  -0.067  -0.558  -2.249  -0.116  -1.309     0.790      0.817      0.094
H21   -1.773  -4.018  1.048   -1.930  -4.115  1.115   0.243      -10.423    -3.848     0.358
H22   -3.280  -3.111  3.266   -3.131  -3.174  3.254   -0.247     0.378      0.830      -0.035

Sum of the work: 6.784 eV. Energy above the relaxed shape: 7.257 eV

**C=C/C=C(/CCO)C(=O)c1ccc(C)cc1**

atom  x (Å)   y (Å)   z (Å)   x0 (Å)  y0 (Å)  z0 (Å)  Fx (eV/Å)  Fy (eV/Å)  Fz (eV/Å)  work (eV)
C1    0.796   3.628   1.755   0.789   3.629   1.694   -1.747     2.489      -1.175     0.043
C2    0.301   2.463   1.452   0.294   2.426   1.376   -0.437     -2.396     -0.547     0.067
C3    -0.879  2.276   0.633   -0.914  2.254   0.587   0.649      2.335      0.131      -0.040
C4    -1.360  1.158   0.215   -1.464  1.076   0.255   -3.064     -6.057     -0.026     0.407
C5    -2.765  0.953   -0.576  -2.729  0.971   -0.556  2.899      1.865      1.801      0.087
C6    -3.805  0.124   0.014   -3.798  0.090   0.090   -2.119     -2.275     2.540      0.128
O7    -4.131  0.493   1.408   -4.088  0.475   1.415   1.536      -0.667     -0.748     0.036
C8    -0.863  -0.230  0.762   -0.894  -0.212  0.769   -1.527     1.718      2.035      0.046
O9    -1.451  -0.700  1.774   -1.453  -0.779  1.697   1.268      0.598      -2.360     0.066
C10   0.308   -0.791  0.120   0.301   -0.800  0.119   0.342      0.717      -1.215     -0.004
C11   0.831   -1.985  0.611   0.813   -2.009  0.604   -1.158     -0.322     1.310      0.010
C12   1.895   -2.584  0.045   1.918   -2.585  0.004   2.450      -1.387     -2.703     0.084
C13   2.513   -2.078  -1.155  2.540   -1.977  -1.093  -1.700     2.327      2.526      0.173
C14   3.750   -2.611  -1.755  3.741   -2.615  -1.730  -0.614     1.443      -0.602     -0.008
C15   2.009   -0.814  -1.511  2.022   -0.776  -1.572  1.171      2.386      -3.706     0.166
C16   0.918   -0.102  -1.010  0.914   -0.188  -0.973  0.541      -5.807     3.887      0.321
H17   1.671   3.773   2.261   1.687   3.731   2.285   2.015      0.190      1.364      0.028
H18   0.268   4.545   1.408   0.298   4.537   1.370   0.473      -0.737     0.301      0.004
H19   0.777   1.525   1.753   0.806   1.535   1.721   0.078      0.397      0.109      0.001
H20   -1.384  3.124   0.220   -1.412  3.162   0.261   -0.138     0.935      0.200      0.024
H21   -2.475  0.549   -1.486  -2.501  0.556   -1.544  0.225      -0.406     -2.141     0.058
H22   -3.065  1.963   -0.599  -3.123  1.977   -0.701  -0.766     1.199      -0.805     0.072
H23   -4.820  0.124   -0.467  -4.723  0.185   -0.477  1.186      0.612      -0.071     0.077
H24   -3.529  -0.963  -0.034  -3.493  -0.960  0.052   0.018      0.778      0.275      0.013
H25   -3.328  0.234   1.932   -3.338  0.188   1.948   -0.995     0.301      -0.714     -0.008
H26   0.379   -2.499  1.478   0.328   -2.475  1.449   0.041      0.729      -0.552     0.016
H27   2.303   -3.543  0.364   2.310   -3.520  0.385   -0.349     0.212      0.453      0.006
H28   4.036   -1.977  -2.608  4.091   -2.034  -2.580  0.114      -0.458     0.395      0.022
H29   4.513   -2.682  -1.027  4.557   -2.698  -1.013  0.964      0.161      0.672      0.025
H30   3.536   -3.578  -2.057  3.507   -3.621  -2.077  -0.095     -1.988     -0.980     0.054
H31   2.487   -0.217  -2.408  2.492   -0.295  -2.420  -0.507     -1.596     1.626      0.051
H32   0.516   0.770   -1.315  0.526   0.749   -1.350  -0.759     2.706      -1.280     -0.010

Sum of the work: 2.015 eV. Energy above the relaxed shape: 2.041 eV

**C#C/C=C\CO[C@@H](C=C)CCl**

atom  x (Å)   y (Å)   z (Å)   x0 (Å)  y0 (Å)  z0 (Å)  Fx (eV/Å)  Fy (eV/Å)  Fz (eV/Å)  work (eV)
C1    1.799   -1.864  2.266   1.776   -1.876  2.213   -0.436     1.449      -0.230     0.002
C2    1.483   -0.700  2.189   1.492   -0.701  2.206   0.111      0.132      0.297      0.003
C3    1.210   0.701   2.209   1.201   0.695   2.202   -0.890     0.377      -0.236     0.004
C4    0.039   1.246   1.777   0.057   1.224   1.746   0.668      -1.640     -0.236     0.028
C5    -1.118  0.452   1.180   -1.082  0.442   1.175   2.601      -0.082     -1.149     0.050
O6    -1.336  0.884   -0.188  -1.380  0.872   -0.147  -1.866     0.413      2.299      0.086
C7    -0.448  0.411   -1.107  -0.430  0.423   -1.100  2.178      -0.202     0.017      0.018
C8    -0.713  -1.014  -1.494  -0.712  -0.998  -1.489  -1.224     0.743      -0.332     0.005
C9    0.121   -2.007  -1.315  0.155   -1.993  -1.308  3.076      1.897      1.472      0.071
C10   -0.536  1.330   -2.277  -0.551  1.332   -2.302  -0.047     0.254      -1.263     0.016
Cl11  0.031   3.017   -1.922  -0.008  2.987   -1.924  -0.324     -0.789     -0.062     0.018
H12   2.026   -2.862  2.186   2.018   -2.910  2.227   0.376      -1.522     0.032      0.036
H13   1.991   1.341   2.615   1.972   1.346   2.594   -0.162     -0.103     -0.149     0.003
H14   -0.053  2.296   1.752   -0.062  2.301   1.760   -0.163     1.051      0.128      0.004
H15   -0.848  -0.613  1.190   -0.868  -0.630  1.199   -0.287     0.173      0.062      0.002
H16   -1.969  0.631   1.765   -1.989  0.626   1.750   -1.456     0.228      0.306      0.012
H17   0.589   0.508   -0.705  0.584   0.498   -0.694  -0.353     -0.327     -0.198     0.001
H18   -1.698  -1.225  -1.913  -1.692  -1.188  -1.914  0.090      0.168      0.067      0.003
H19   1.149   -1.804  -0.869  1.123   -1.812  -0.860  -1.449     -0.345     -0.580     0.018
H20   -0.096  -2.970  -1.568  -0.083  -3.008  -1.594  -0.582     -2.415     -0.655     0.051
H21   0.069   0.956   -3.107  0.067   0.969   -3.117  0.076      0.165      0.242      0.000
H22   -1.567  1.357   -2.635  -1.588  1.397   -2.622  0.065      0.376      0.165      0.008

Sum of the work: 0.437 eV. Energy above the relaxed shape: 0.431 eV